Computed isomers (isolated molecules, 298.15 K, machine-learned potential, ±0.01 eV):

C10H7FO:

isomer: enthalpy above the lowest of these (eV)
O=C=C/C=C/c1ccc(F)cc1: 0.000
O=C=C/C=C\c1ccc(F)cc1: 0.105

C7H14N2O3S:

NS(=O)(=O)[C@H]1CC[C@H]2NCC[C@H]2O1: 0.000
NS(=O)(=O)[C@H]1CC[C@@H]2NCC[C@@H]2O1: 0.020
NS(=O)(=O)[C@H]1CC[C@@H]2NCC[C@H]2O1: 0.150
NS(=O)(=O)[C@H]1CC[C@H]2NCC[C@@H]2O1: 0.154

C11H14O:

C=C/C=C(\CC=C)C(=O)C(=C)C: 0.000
C=C/C=C(/CC=C)C(=O)C(=C)C: 0.047